Bond lengths and angles, calculated (gas phase, atoms numbered as in the SMILES, hydrogens last)

O=C(Oc1ccoc1C(=O)Nc1cccnc1)c1c[nH]nn1:

bond	length (Å)
O1=C2	1.199
C2-O3	1.352
O3-C4	1.371
C4:C5	1.424
C5:C6	1.359
C6:O7	1.349
O7:C8	1.355
C8-C9	1.479
C9=O10	1.216
C9-N11	1.366
N11-C12	1.403
C12:C13	1.393
C13:C14	1.390
C14:C15	1.386
C15:N16	1.337
N16:C17	1.329
C2-C18	1.467
C18:C19	1.372
C19:N20	1.343
N20:N21	1.346
N21:N22	1.295
C8:C4	1.367
C17:C12	1.401
N22:C18	1.365

angle	value (degrees)
O1-C2-O3	125.7
O1-C2-C18	124.9
O3-C2-C18	109.4
C2-O3-C4	122.0
O3-C4-C5	131.7
O3-C4-C8	120.2
C5-C4-C8	108.2
C4-C5-C6	104.0
C5-C6-O7	111.9
C6-O7-C8	107.4
O7-C8-C9	116.5
O7-C8-C4	108.5
C9-C8-C4	134.9
C8-C9-O10	120.9

CCc1cccc(NC(=O)CCN)c1:

bond	length (Å)
C1-C2	1.528
C2-C3	1.505
C3:C4	1.392
C4:C5	1.392
C5:C6	1.385
C6:C7	1.399
C7-N8	1.404
N8-C9	1.362
C9=O10	1.219
C9-C11	1.522
C11-C12	1.524
C12-N13	1.469
C7:C14	1.394
C14:C3	1.396

angle	value (degrees)
C1-C2-C3	111.9
C2-C3-C4	120.8
C2-C3-C14	119.4
C4-C3-C14	119.8
C3-C4-C5	120.1
C4-C5-C6	120.3
C5-C6-C7	120.0
C6-C7-N8	116.6
C6-C7-C14	119.7
N8-C7-C14	123.7
C7-N8-C9	128.5
N8-C9-O10	125.0
N8-C9-C11	114.2
O10-C9-C11	120.8

COC(=O)COC(=O)c1nc(OC(F)(F)F)c(C#N)s1:

bond	length (Å)
C1-O2	1.436
O2-C3	1.334
C3=O4	1.199
C3-C5	1.515
C5-O6	1.420
O6-C7	1.331
C7=O8	1.204
C7-C9	1.483
C9:N10	1.309
N10:C11	1.344
C11-O12	1.356
O12-C13	1.369
C13-F14	1.317
C13-F15	1.321
C13-F16	1.322
C11:C17	1.378
C17-C18	1.415
C18#N19	1.159
C17:S20	1.714
S20:C9	1.710

angle	value (degrees)
C1-O2-C3	114.4
O2-C3-O4	125.5
O2-C3-C5	109.5
O4-C3-C5	125.0
C3-C5-O6	110.5
C5-O6-C7	114.0
O6-C7-O8	125.8
O6-C7-C9	112.2
O8-C7-C9	121.9
C7-C9-N10	125.8
C7-C9-S20	117.6
N10-C9-S20	116.5
C9-N10-C11	109.1
N10-C11-O12	123.0